Geometry and vibrations, computed (gas phase, Å, at the energy minimum):

**Cc1nnc(/N=N/[C@@]2(OC(F)(F)F)Cc3nncnc32)[nH]1, C9H7F3N8O**

28
Cc1nnc(/N=N/[C@@]2(OC(F)(F)F)Cc3nncnc32)[nH]1
C -4.222 -1.673 2.429
C -2.942 -0.926 2.400
N -2.308 -0.460 3.455
N -1.167 0.164 3.019
C -1.155 0.056 1.716
N -0.144 0.575 0.916
N -0.361 0.403 -0.303
C 0.729 0.924 -1.131
O 0.246 1.031 -2.451
C 0.332 -0.060 -3.248
F -0.038 -1.177 -2.631
F -0.455 0.141 -4.286
F 1.574 -0.245 -3.693
C 1.410 2.268 -0.670
C 2.662 1.442 -0.460
N 3.897 1.547 -0.030
N 4.563 0.370 -0.048
C 3.955 -0.744 -0.456
N 2.681 -0.907 -0.899
C 2.088 0.257 -0.886
N -2.249 -0.621 1.272
H -4.532 -1.779 3.463
H -4.997 -1.142 1.879
H -4.107 -2.663 1.990
H 0.975 2.688 0.233
H 1.456 2.999 -1.473
H 4.571 -1.631 -0.420
H -2.460 -0.835 0.312

Vibrational wavenumbers, cm⁻¹: 13, 35, 38, 51, 62, 98, 106, 109, 127, 194, 219, 230, 269, 281, 316, 326, 343, 350, 424, 458, 470, 497, 553, 567, 594, 603, 626, 637, 682, 696, 698, 715, 724, 788, 798, 838, 859, 885, 952, 960, 974, 997, 1018, 1041, 1045, 1072, 1087, 1101, 1137, 1164, 1179, 1196, 1222, 1224, 1232, 1262, 1286, 1308, 1366, 1406, 1414, 1425, 1450, 1477, 1493, 1504, 1520, 1550, 1583, 1597, 1639, 3055, 3098, 3124, 3166, 3170, 3217, 3653
Zero-point energy: 482 kJ/mol
Entropy at 298.15 K (vibrations below 60 cm^-1 counted as 60): 570.9 J/(mol K)
Rotational constants (GHz): 0.448, 0.210, 0.163

**Cc1nnc(NC(=O)C2(N)CCC2)s1, C8H12N4OS**

26
Cc1nnc(NC(=O)C2(N)CCC2)s1
C -2.754 1.497 4.324
C -2.313 0.691 3.151
N -2.944 -0.366 2.741
N -2.355 -0.948 1.646
C -1.294 -0.300 1.270
N -0.559 -0.727 0.184
C 0.566 -0.109 -0.277
O 1.033 0.885 0.250
C 1.140 -0.731 -1.540
N 0.740 -2.123 -1.635
C 2.610 -0.289 -1.761
C 2.101 0.874 -2.639
C 0.742 0.150 -2.756
S -0.904 1.088 2.217
H -2.965 2.526 4.036
H -3.658 1.047 4.725
H -1.990 1.513 5.099
H -0.869 -1.557 -0.301
H 1.277 -2.697 -0.996
H 0.916 -2.470 -2.568
H 3.136 -1.044 -2.345
H 3.179 -0.034 -0.872
H 2.019 1.792 -2.065
H 2.632 1.065 -3.567
H 0.684 -0.469 -3.652
H -0.169 0.737 -2.668

Vibrational wavenumbers, cm⁻¹: 38, 48, 87, 90, 104, 157, 174, 213, 251, 271, 296, 319, 368, 379, 391, 442, 555, 572, 597, 625, 644, 659, 700, 706, 754, 779, 793, 822, 883, 903, 945, 951, 988, 1004, 1018, 1061, 1067, 1114, 1137, 1194, 1218, 1223, 1231, 1247, 1259, 1287, 1299, 1330, 1361, 1413, 1466, 1468, 1485, 1485, 1490, 1505, 1539, 1577, 1660, 1741, 3051, 3058, 3068, 3092, 3121, 3122, 3139, 3154, 3157, 3496, 3564, 3587
Zero-point energy: 544 kJ/mol
Entropy at 298.15 K (vibrations below 60 cm^-1 counted as 60): 486.5 J/(mol K)
Rotational constants (GHz): 1.786, 0.312, 0.281

**Cc1nnc(NCCO[C@@H]2C[C@@H]3C[C@@H]4CCOC[C@H]4C[C@H]3N2)[nH]1, C16H27N5O2**

50
Cc1nnc(NCCO[C@@H]2C[C@@H]3C[C@@H]4CCOC[C@H]4C[C@H]3N2)[nH]1
C -6.411 1.592 -1.978
C -5.036 1.079 -1.758
N -4.379 1.110 -0.635
N -3.124 0.548 -0.865
C -3.089 0.179 -2.120
N -2.063 -0.486 -2.766
C -1.427 0.255 -3.858
C -0.712 1.524 -3.421
O 0.423 1.273 -2.614
C 0.224 1.311 -1.210
C 1.567 1.694 -0.560
C 1.617 0.823 0.685
C 2.940 0.522 1.363
C 2.690 -0.482 2.490
C 3.959 -0.885 3.232
C 3.636 -1.903 4.313
O 2.992 -3.046 3.781
C 1.773 -2.703 3.149
C 1.985 -1.748 1.986
C 0.675 -1.436 1.260
C 0.977 -0.453 0.153
N -0.157 0.009 -0.645
N -4.263 0.507 -2.735
H -6.796 1.952 -1.029
H -6.415 2.414 -2.693
H -7.071 0.810 -2.351
H -1.351 -0.706 -2.067
H -2.178 0.514 -4.608
H -0.711 -0.414 -4.333
H -1.408 2.188 -2.897
H -0.351 2.046 -4.309
H -0.567 2.033 -0.993
H 2.366 1.419 -1.251
H 1.632 2.763 -0.369
H 0.929 1.238 1.433
H 3.639 0.094 0.637
H 3.404 1.426 1.765
H 2.015 -0.004 3.215
H 4.435 -0.011 3.682
H 4.671 -1.324 2.528
H 2.991 -1.441 5.074
H 4.538 -2.264 4.804
H 1.091 -2.245 3.881
H 1.331 -3.638 2.809
H 2.659 -2.244 1.278
H 0.231 -2.352 0.865
H -0.046 -0.994 1.957
H 1.695 -0.922 -0.533
H -0.993 0.127 -0.078
H -4.540 0.249 -3.664

Vibrational wavenumbers, cm⁻¹: 18, 23, 44, 61, 74, 86, 111, 133, 145, 154, 178, 201, 223, 235, 273, 281, 321, 329, 341, 349, 363, 368, 401, 432, 468, 482, 484, 494, 499, 520, 545, 596, 621, 624, 652, 677, 685, 724, 772, 773, 804, 842, 856, 882, 890, 907, 911, 930, 956, 983, 985, 992, 994, 1020, 1029, 1036, 1036, 1041, 1058, 1071, 1077, 1086, 1088, 1100, 1117, 1126, 1140, 1147, 1155, 1161, 1164, 1175, 1179, 1201, 1212, 1221, 1225, 1252, 1272, 1281, 1286, 1291, 1302, 1314, 1318, 1329, 1338, 1341, 1358, 1362, 1377, 1385, 1387, 1397, 1399, 1402, 1408, 1410, 1414, 1424, 1424, 1430, 1453, 1473, 1481, 1482, 1492, 1493, 1493, 1496, 1497, 1502, 1508, 1510, 1555, 1611, 1636, 2962, 2968, 2975, 2978, 2992, 3003, 3003, 3011, 3016, 3026, 3042, 3044, 3046, 3053, 3062, 3070, 3072, 3075, 3095, 3106, 3109, 3110, 3117, 3158, 3357, 3470, 3672
Zero-point energy: 1159 kJ/mol
Entropy at 298.15 K (vibrations below 60 cm^-1 counted as 60): 617.1 J/(mol K)
Rotational constants (GHz): 0.536, 0.110, 0.100

**Cc1nnc(NCCO[C@@H]2C[C@@H]3C[C@H]4CCOC[C@@H]4C[C@@H]3N2)[nH]1, C16H27N5O2**

50
Cc1nnc(NCCO[C@@H]2C[C@@H]3C[C@H]4CCOC[C@@H]4C[C@@H]3N2)[nH]1
C 2.704 -2.051 -0.608
C 2.580 -1.355 -1.913
N 3.295 -1.589 -2.977
N 2.836 -0.749 -3.990
C 1.874 -0.037 -3.471
N 1.174 0.973 -4.108
C -0.269 1.045 -3.898
C -0.664 2.055 -2.841
O -0.183 1.629 -1.581
C -0.441 2.563 -0.517
C 0.445 2.165 0.668
C -0.521 1.867 1.824
C -0.057 0.796 2.807
C -0.162 -0.619 2.254
C 0.240 -1.675 3.277
C -0.007 -3.068 2.725
O -1.357 -3.240 2.333
C -1.712 -2.330 1.311
C -1.584 -0.885 1.761
C -1.925 0.084 0.638
C -1.833 1.543 1.097
N -1.780 2.525 0.013
N 1.653 -0.378 -2.174
H 3.551 -2.729 -0.661
H 1.807 -2.629 -0.383
H 2.868 -1.346 0.208
H 1.441 0.989 -5.079
H -0.679 0.066 -3.633
H -0.733 1.352 -4.835
H -0.240 3.034 -3.086
H -1.758 2.139 -2.827
H -0.224 3.556 -0.917
H 1.022 1.283 0.391
H 1.155 2.949 0.922
H -0.686 2.798 2.368
H -0.676 0.850 3.707
H 0.969 1.005 3.123
H 0.505 -0.721 1.386
H 1.293 -1.566 3.548
H -0.352 -1.544 4.187
H 0.649 -3.251 1.863
H 0.192 -3.834 3.472
H -2.739 -2.565 1.033
H -1.073 -2.495 0.430
H -2.271 -0.735 2.603
H -2.930 -0.107 0.251
H -1.232 -0.078 -0.192
H -2.688 1.764 1.739
H -2.500 2.424 -0.688
H 1.024 0.118 -1.561

Vibrational wavenumbers, cm⁻¹: 17, 26, 33, 56, 72, 94, 99, 133, 143, 152, 190, 199, 212, 235, 252, 287, 302, 317, 338, 350, 367, 385, 396, 410, 432, 432, 485, 490, 510, 527, 605, 616, 622, 639, 663, 675, 684, 697, 746, 756, 772, 805, 814, 852, 869, 906, 912, 917, 949, 954, 976, 992, 997, 1007, 1023, 1028, 1029, 1035, 1043, 1066, 1069, 1076, 1082, 1103, 1113, 1121, 1131, 1144, 1147, 1154, 1164, 1172, 1178, 1202, 1228, 1230, 1245, 1248, 1265, 1275, 1280, 1288, 1301, 1307, 1317, 1331, 1344, 1356, 1360, 1362, 1374, 1385, 1387, 1395, 1399, 1403, 1404, 1407, 1410, 1414, 1424, 1437, 1446, 1460, 1478, 1480, 1490, 1491, 1494, 1496, 1501, 1504, 1510, 1511, 1542, 1599, 1641, 2953, 2971, 2976, 2987, 3003, 3015, 3019, 3021, 3026, 3036, 3040, 3044, 3046, 3056, 3060, 3066, 3075, 3077, 3094, 3097, 3100, 3109, 3121, 3154, 3557, 3564, 3601
Zero-point energy: 1158 kJ/mol
Entropy at 298.15 K (vibrations below 60 cm^-1 counted as 60): 618.2 J/(mol K)
Rotational constants (GHz): 0.333, 0.196, 0.146

**Cc1nnc(NOP(C)C)s1, C5H10N3OPS**

21
Cc1nnc(NOP(C)C)s1
C -1.352 -3.503 2.133
C -0.437 -2.419 1.680
N 0.653 -2.096 2.304
N 1.353 -1.090 1.681
C 0.749 -0.676 0.613
N 1.199 0.423 -0.115
O 0.949 0.209 -1.514
P 0.211 1.478 -2.313
C -1.222 1.831 -1.240
C 1.270 2.885 -1.834
S -0.722 -1.492 0.237
H -2.358 -3.123 2.303
H -0.962 -3.910 3.062
H -1.410 -4.299 1.392
H 2.206 0.495 -0.007
H -0.925 1.975 -0.201
H -1.697 2.742 -1.607
H -1.947 1.022 -1.307
H 0.839 3.793 -2.257
H 1.338 2.997 -0.752
H 2.265 2.758 -2.258

Vibrational wavenumbers, cm⁻¹: 31, 47, 76, 114, 141, 156, 194, 212, 230, 267, 289, 319, 360, 371, 453, 538, 582, 616, 649, 685, 692, 715, 764, 780, 827, 850, 868, 905, 968, 990, 1027, 1062, 1115, 1220, 1308, 1322, 1327, 1402, 1414, 1456, 1468, 1470, 1485, 1486, 1489, 1532, 1551, 3032, 3033, 3052, 3120, 3123, 3123, 3132, 3134, 3155, 3502
Zero-point energy: 414 kJ/mol
Entropy at 298.15 K (vibrations below 60 cm^-1 counted as 60): 470.0 J/(mol K)
Rotational constants (GHz): 2.239, 0.437, 0.394

**Cc1nnc(NO[Si](C)(C)C)[nH]1, C6H14N4OSi**

26
Cc1nnc(NO[Si](C)(C)C)[nH]1
C -2.447 -0.320 -3.588
C -1.719 -1.106 -2.563
N -1.591 -2.405 -2.543
N -0.807 -2.735 -1.442
C -0.522 -1.617 -0.842
N 0.144 -1.502 0.377
O 1.252 -0.585 0.229
Si 1.165 0.575 1.440
C -0.385 1.584 1.213
C 2.684 1.597 1.148
C 1.178 -0.227 3.114
N -1.066 -0.556 -1.491
H -1.780 0.372 -4.101
H -3.259 0.254 -3.143
H -2.863 -1.010 -4.315
H 0.558 -2.406 0.576
H -0.363 2.142 0.273
H -0.492 2.315 2.016
H -1.273 0.950 1.227
H 3.585 0.991 1.237
H 2.751 2.407 1.876
H 2.674 2.042 0.152
H 1.205 0.529 3.900
H 0.287 -0.836 3.264
H 2.054 -0.865 3.236
H -0.968 0.412 -1.247

Vibrational wavenumbers, cm⁻¹: 29, 50, 54, 122, 127, 134, 140, 154, 186, 191, 205, 216, 240, 271, 300, 324, 407, 463, 497, 620, 642, 678, 679, 694, 700, 709, 763, 764, 775, 800, 867, 872, 890, 918, 992, 1026, 1040, 1063, 1072, 1114, 1229, 1285, 1293, 1298, 1394, 1409, 1431, 1456, 1461, 1464, 1469, 1472, 1482, 1494, 1503, 1534, 1594, 1615, 3020, 3032, 3034, 3050, 3100, 3112, 3114, 3115, 3117, 3124, 3125, 3161, 3511, 3667
Zero-point energy: 550 kJ/mol
Entropy at 298.15 K (vibrations below 60 cm^-1 counted as 60): 512.4 J/(mol K)
Rotational constants (GHz): 1.735, 0.416, 0.378